A relaxed molecule: calculated positions (Å); atoms in no particular order

atom,x (Å),y (Å),z (Å)
C1,2.028,2.173,0.782
C2,0.794,0.205,-0.140
H3,-3.070,-4.400,-1.943
H4,1.935,4.448,2.382
C5,0.834,-0.898,-0.914
C6,1.055,3.837,2.274
C7,-2.540,-2.598,-0.897
O8,-1.139,3.747,2.984
C9,-1.025,-3.847,-2.286
H10,1.771,-1.134,-1.407
C11,-2.287,-3.686,-1.730
H12,0.961,-3.053,-2.441
H13,-1.756,-0.844,0.030
C14,-1.539,-1.681,-0.619
C15,-0.022,-2.926,-2.007
O16,0.127,5.377,3.658
C17,-0.260,-1.831,-1.171
H18,2.843,0.737,-0.498
H19,-0.819,-4.687,-2.934
H20,2.970,2.704,0.817
H21,-0.123,0.475,0.369
H22,-0.028,2.232,1.551
H23,-3.521,-2.466,-0.463
C24,1.951,1.047,0.032
N25,-0.074,4.349,3.022
C26,0.936,2.721,1.547

Bonds of each atom but hydrogen, with their lengths:
C1: H20 1.082, C24 1.355, C26 1.442
C2: C5 1.348, H21 1.083, C24 1.441
C5: C2 1.348, H10 1.085, C17 1.461
C6: H4 1.077, N25 1.448, C26 1.337
C7: C11 1.393, C14 1.386, H23 1.081
O8: N25 1.224
C9: C11 1.388, C15 1.390, H19 1.081
C11: H3 1.081, C7 1.393, C9 1.388
C14: C7 1.386, H13 1.081, C17 1.401
C15: C9 1.390, H12 1.082, C17 1.398
O16: N25 1.225
C17: C5 1.461, C14 1.401, C15 1.398
C24: C1 1.355, C2 1.441, H18 1.083
N25: C6 1.448, O8 1.224, O16 1.225
C26: C1 1.442, C6 1.337, H22 1.081

Double bonds: C1=C24, C2=C5, C6=C26, O8=N25
Aromatic bonds: C7:C11, C7:C14, C9:C11, C9:C15, C14:C17, C15:C17

C6=C26 E: N25 and C1 on opposite sides
C1=C24 Z: C26 and C2 on the same side
C2=C5 E: C24 and C17 on opposite sides

SMILES: O=[N+]([O-])/C=C/C=C\C=C\c1ccccc1

Atoms in the order of the SMILES: O8, N25, O16, C6, C26, C1, C24, C2, C5, C17, C15, C9, C11, C7, C14